# Calculated effects of one substituent (isolated molecules, 298.15 K, from a machine-learned potential, ±2 kJ/mol)

## Bond dissociation enthalpy

substituent: molecule; product; bond dissociation enthalpy (kJ/mol)
- methylthio: COC(=O)CC(=O)NCSC; COC(=O)CC(=O)[N]CSC + [H]; 454
- tert-butyl: COC(=O)CC(=O)NCC(C)(C)C; COC(=O)CC(=O)[N]CC(C)(C)C + [H]; 454
- ethyl: CCCNC(=O)CC(=O)OC; CCC[N]C(=O)CC(=O)OC + [H]; 455
- dimethylamino: COC(=O)CC(=O)NCN(C)C; COC(=O)CC(=O)[N]CN(C)C + [H]; 456
- hydroxymethyl: COC(=O)CC(=O)NCCO; COC(=O)CC(=O)[N]CCO + [H]; 456
- methyl: CCNC(=O)CC(=O)OC; CC[N]C(=O)CC(=O)OC + [H]; 460
- cyclopropyl: COC(=O)CC(=O)NCC1CC1; COC(=O)CC(=O)[N]CC1CC1 + [H]; 461
- acetamido: COC(=O)CC(=O)NCNC(C)=O; COC(=O)CC(=O)[N]CNC(C)=O + [H]; 461
- H: CNC(=O)CC(=O)OC; C[N]C(=O)CC(=O)OC + [H]; 462
- benzyl: COC(=O)CC(=O)NCCc1ccccc1; COC(=O)CC(=O)[N]CCc1ccccc1 + [H]; 463
- fluoro: COC(=O)CC(=O)NCF; COC(=O)CC(=O)[N]CF + [H]; 463
- methoxycarbonyl: COC(=O)CNC(=O)CC(=O)OC; COC(=O)C[N]C(=O)CC(=O)OC + [H]; 464
- methoxy: COCNC(=O)CC(=O)OC; COC[N]C(=O)CC(=O)OC + [H]; 465
- chloro: COC(=O)CC(=O)NCCl; COC(=O)CC(=O)[N]CCl + [H]; 466
- hydroxy: COC(=O)CC(=O)NCO; COC(=O)CC(=O)[N]CO + [H]; 466
- fluoromethyl: COC(=O)CC(=O)NCCF; COC(=O)CC(=O)[N]CCF + [H]; 469
- bromo: COC(=O)CC(=O)NCBr; COC(=O)CC(=O)[N]CBr + [H]; 469
- trifluoromethyl: COC(=O)CC(=O)NCC(F)(F)F; COC(=O)CC(=O)[N]CC(F)(F)F + [H]; 471
- nitro: COC(=O)CC(=O)NC[N+](=O)[O-]; COC(=O)CC(=O)[N]C[N+](=O)[O-] + [H]; 474
- carboxy: COC(=O)CC(=O)NCC(=O)O; COC(=O)CC(=O)[N]CC(=O)O + [H]; 475

- tert-butyl: CC(C)(C)c1cccc2ccc(F)cc12; CC(C)(C)c1[c]ccc2ccc(F)cc12 + [H]; 460
- acetyl: CC(=O)c1cccc2ccc(F)cc12; CC(=O)c1[c]ccc2ccc(F)cc12 + [H]; 464
- isopropyl: CC(C)c1cccc2ccc(F)cc12; CC(C)c1[c]ccc2ccc(F)cc12 + [H]; 467
- ethyl: CCc1cccc2ccc(F)cc12; CCc1[c]ccc2ccc(F)cc12 + [H]; 470
- dimethylamino: CN(C)c1cccc2ccc(F)cc12; CN(C)c1[c]ccc2ccc(F)cc12 + [H]; 470
- methyl: Cc1cccc2ccc(F)cc12; Cc1[c]ccc2ccc(F)cc12 + [H]; 471
- benzyl: Fc1ccc2cccc(Cc3ccccc3)c2c1; Fc1ccc2cc[c]c(Cc3ccccc3)c2c1 + [H]; 471
- hydroxymethyl: OCc1cccc2ccc(F)cc12; OCc1[c]ccc2ccc(F)cc12 + [H]; 472
- vinyl: C=Cc1cccc2ccc(F)cc12; C=Cc1[c]ccc2ccc(F)cc12 + [H]; 472
- acetamido: CC(=O)Nc1cccc2ccc(F)cc12; CC(=O)Nc1[c]ccc2ccc(F)cc12 + [H]; 473
- methoxycarbonyl: COC(=O)c1cccc2ccc(F)cc12; COC(=O)c1[c]ccc2ccc(F)cc12 + [H]; 473
- phenyl: Fc1ccc2cccc(-c3ccccc3)c2c1; Fc1ccc2cc[c]c(-c3ccccc3)c2c1 + [H]; 473
- mercapto: Fc1ccc2cccc(S)c2c1; Fc1ccc2cc[c]c(S)c2c1 + [H]; 475
- bromo: Fc1ccc2cccc(Br)c2c1; Fc1ccc2cc[c]c(Br)c2c1 + [H]; 476
- ethynyl: C#Cc1cccc2ccc(F)cc12; C#Cc1[c]ccc2ccc(F)cc12 + [H]; 477
- chloro: Fc1ccc2cccc(Cl)c2c1; Fc1ccc2cc[c]c(Cl)c2c1 + [H]; 479
- cyano: N#Cc1cccc2ccc(F)cc12; N#Cc1[c]ccc2ccc(F)cc12 + [H]; 479
- methylsulfonyl: CS(=O)(=O)c1cccc2ccc(F)cc12; CS(=O)(=O)c1[c]ccc2ccc(F)cc12 + [H]; 480
- nitro: O=[N+]([O-])c1cccc2ccc(F)cc12; O=[N+]([O-])c1[c]ccc2ccc(F)cc12 + [H]; 482
- fluoro: Fc1ccc2cccc(F)c2c1; Fc1ccc2cc[c]c(F)c2c1 + [H]; 483

## Hydrogenation of the C=N bond with [H][H]

substituent: molecule; product; reaction enthalpy (kJ/mol)
- difluoromethyl: N=C(CS)C(F)F; NC(CS)C(F)F; -106
- H: N=CCS; NCCS; -97
- trimethylsilyl: C[Si](C)(C)C(=N)CS; C[Si](C)(C)C(N)CS; -93
- 2-thienyl: N=C(CS)c1cccs1; NC(CS)c1cccs1; -87
- cyclopropyl: N=C(CS)C1CC1; NC(CS)C1CC1; -82
- hydroxy: N=C(O)CS; NC(O)CS; -61
- methoxy: COC(=N)CS; COC(N)CS; -58